## Calculated conformers of C=C/C=C(\C=O)c1cccs1 (isolated molecules, atoms numbered as in the SMILES, hydrogens last, ±0.4 kJ/mol)

conformer: shape, energy above the lowest (kJ/mol)
1: C1-C2-C3-C4 -180°; C3-C4-C5-O6 180°; C3-C4-C7-C8 162°, 0.00
2: C1-C2-C3-C4 179°; C3-C4-C5-O6 -172°; C3-C4-C7-C8 -20°, 1.19
3: C1-C2-C3-C4 41°; C3-C4-C5-O6 -167°; C3-C4-C7-C8 -160°, 10.95